Calculated reaction energies (gas phase, 298.15 K, ±0.6 to 1.2 kcal/mol)

reaction: ΔH (kcal/mol); ΔG (kcal/mol)
- CC(=O)c1cccc(C(=O)CN(C)C)c1 + chlorine, ClCl ⇌ CC(=O)c1ccc(Cl)c(C(=O)CN(C)C)c1 + hydrogen chloride, Cl: -26.0; -25.2
- CC(=O)c1cccc(C(=O)CN(C)C)c1 + hydrogen cyanide, C#N ⇌ CN(C)CC(=O)c1cccc(C(C)(O)C#N)c1: -7.0; 4.6
- CC(=O)c1cccc(C(=O)CN(C)C)c1 + hydrogen, [H][H] ⇌ CC(=O)c1cccc(C(O)CN(C)C)c1: -16.4; -7.4
- CC(=O)c1cccc(C(=O)CN(C)C)c1 + hydrogen cyanide, C#N ⇌ CC(=O)c1cccc(C(O)(C#N)CN(C)C)c1: -11.3; 0.4
- CC(=O)c1cccc(C(=O)CN(C)C)c1 + hydroxylamine, NO ⇌ CC(=NO)c1cccc(C(=O)CN(C)C)c1 + water, O: -9.1; -7.8
- CC(=O)c1cccc(C(=O)CN(C)C)c1 + methanol, CO ⇌ COC(C)(O)c1cccc(C(=O)CN(C)C)c1: -6.5; 7.0
- CC(=O)c1cccc(C(=O)CN(C)C)c1 + methylamine, CN ⇌ CN=C(CN(C)C)c1cccc(C(C)=O)c1 + water, O: -0.1; 1.3
- CC(=O)c1cccc(C(=O)CN(C)C)c1 + nitric acid, O[N+](=O)[O-] ⇌ CC(=O)c1cc(C(=O)CN(C)C)ccc1[N+](=O)[O-] + water, O: -23.4; -22.1
- COC1C=C(c2ccc([N+](=O)[O-])cc2)C1 + hydrogen bromide, Br ⇌ COC1CC(c2ccc([N+](=O)[O-])cc2)C1Br: -19.0; -7.7
- COC1C=C(c2ccc([N+](=O)[O-])cc2)C1 + nitric acid, O[N+](=O)[O-] ⇌ COC1C=C(c2ccc([N+](=O)[O-])c([N+](=O)[O-])c2)C1 + water, O: -19.0; -17.4
- COC1C=C(c2ccc([N+](=O)[O-])cc2)C1 + hydrogen chloride, Cl ⇌ COC1CC(Cl)(c2ccc([N+](=O)[O-])cc2)C1: -15.4; -4.2
- COC1C=C(c2ccc([N+](=O)[O-])cc2)C1 + hydrogen chloride, Cl ⇌ COC1CC(c2ccc([N+](=O)[O-])cc2)C1Cl: -17.1; -5.9
- COC1C=C(c2ccc([N+](=O)[O-])cc2)C1 + 3 hydrogen, [H][H] ⇌ COC1C=C(c2ccc(N)cc2)C1 + 2 water, O: -109.7; -106.5
- COC1C=C(c2ccc([N+](=O)[O-])cc2)C1 + chlorine, ClCl ⇌ COC1C=C(c2ccc([N+](=O)[O-])cc2)C1Cl + hydrogen chloride, Cl: -31.4; -30.7
- COC1C=C(c2ccc([N+](=O)[O-])cc2)C1 + water, O ⇌ COC1CC(c2ccc([N+](=O)[O-])cc2)C1O: -12.5; -1.0
- COC1C=C(c2ccc([N+](=O)[O-])cc2)C1 + bromine, BrBr ⇌ COC1CC(Br)(c2ccc([N+](=O)[O-])cc2)C1Br: -29.2; -17.1
- CS(=O)(=O)c1cccc(OCCN)c1 + nitric acid, O[N+](=O)[O-] ⇌ CS(=O)(=O)c1cc(OCCN)ccc1[N+](=O)[O-] + water, O: -23.6; -21.8
- CS(=O)(=O)c1cccc(OCCN)c1 + chlorine, ClCl ⇌ CS(=O)(=O)c1cc(Cl)cc(OCCN)c1 + hydrogen chloride, Cl: -28.6; -28.0
- CS(=O)(=O)c1cccc(OCCN)c1 + methane, C ⇌ ethylamine, CCN + COc1cccc(S(C)(=O)=O)c1: 6.1; 4.0
- CS(=O)(=O)c1cccc(OCCN)c1 + chlorine, ClCl ⇌ CS(=O)(=O)c1cc(OCCN)ccc1Cl + hydrogen chloride, Cl: -25.6; -24.7
- CS(=O)(=O)c1cccc(OCCN)c1 + chlorine, ClCl ⇌ NCCOc1cccc(S(=O)(=O)CCl)c1 + hydrogen chloride, Cl: -22.9; -22.0
- CS(=O)(=O)c1cccc(OCCN)c1 + methane, C ⇌ CCOc1cccc(S(C)(=O)=O)c1 + methylamine, CN: 4.6; 2.5
- CS(=O)(=O)c1cccc(OCCN)c1 + nitric acid, O[N+](=O)[O-] ⇌ CS(=O)(=O)c1ccc([N+](=O)[O-])c(OCCN)c1 + water, O: -23.8; -22.5
- CS(=O)(=O)c1cccc(OCCN)c1 + chlorine, ClCl ⇌ CS(=O)(=O)c1cccc(OCC(N)Cl)c1 + hydrogen chloride, Cl: -32.4; -31.6
- O=S(=O)(CS)NCF + chlorine, ClCl ⇌ O=S(=O)(CS)NC(F)Cl + hydrogen chloride, Cl: -27.7; -27.0
- O=S(=O)(CS)NCF + chlorine, ClCl ⇌ O=S(=O)(NCF)C(S)Cl + hydrogen chloride, Cl: -22.0; -21.4
- COP(=O)(O)OCc1cccs1 + water, O ⇌ methanol, CO + O=P(O)(O)OCc1cccs1: 3.2; 2.2
- COP(=O)(O)OCc1cccs1 + chlorine, ClCl ⇌ COP(=O)(O)OC(Cl)c1cccs1 + hydrogen chloride, Cl: -27.7; -27.1
- COP(=O)(O)OCc1cccs1 + methane, C ⇌ COP(=O)(O)OC + 2-methylthiophene, Cc1cccs1: 4.8; 1.3
- COP(=O)(O)OCc1cccs1 + chlorine, ClCl ⇌ COP(=O)(O)OCc1cc(Cl)cs1 + hydrogen chloride, Cl: -26.4; -25.7
- COP(=O)(O)OCc1cccs1 + nitric acid, O[N+](=O)[O-] ⇌ COP(=O)(O)OCc1cc([N+](=O)[O-])cs1 + water, O: -27.4; -25.6
- COP(=O)(O)OCc1cccs1 + chlorine, ClCl ⇌ COP(=O)(O)OCc1ccc(Cl)s1 + hydrogen chloride, Cl: -25.2; -24.8
- COP(=O)(O)OCc1cccs1 + water, O ⇌ methyl phosphate, COP(=O)(O)O + 2-hydroxymethylthiophene, OCc1cccs1: 3.3; 0.8
- COP(=O)(O)OCc1cccs1 + chlorine, ClCl ⇌ O=P(O)(OCCl)OCc1cccs1 + hydrogen chloride, Cl: -26.7; -25.3
- O=S(=O)(NC=Cc1[nH]cnc1OC(F)(F)F)c1cccnn1 + 1,3-butadiene, C=CC=C ⇌ O=S(=O)(NC1CC=CCC1c1[nH]cnc1OC(F)(F)F)c1cccnn1: -36.6; -21.7
- O=S(=O)(NC=Cc1[nH]cnc1OC(F)(F)F)c1cccnn1 + chlorine, ClCl ⇌ O=S(=O)(NC=Cc1[nH]cnc1OC(F)(F)F)c1ccc(Cl)nn1 + hydrogen chloride, Cl: -27.4; -26.7
- O=S(=O)(NC=Cc1[nH]cnc1OC(F)(F)F)c1cccnn1 + nitric acid, O[N+](=O)[O-] ⇌ O=[N+]([O-])c1nc(OC(F)(F)F)c(C=CNS(=O)(=O)c2cccnn2)[nH]1 + water, O: -20.5; -19.2
- O=S(=O)(NC=Cc1[nH]cnc1OC(F)(F)F)c1cccnn1 + bromine, BrBr ⇌ O=S(=O)(NC(Br)C(Br)c1[nH]cnc1OC(F)(F)F)c1cccnn1: -18.6; -6.7
- O=S(=O)(NC=Cc1[nH]cnc1OC(F)(F)F)c1cccnn1 + methane, C ⇌ C=CNS(=O)(=O)c1cccnn1 + Cc1[nH]cnc1OC(F)(F)F: 12.3; 7.7
- O=S(=O)(NC=Cc1[nH]cnc1OC(F)(F)F)c1cccnn1 + chlorine, ClCl ⇌ O=S(=O)(NC=Cc1[nH]c(Cl)nc1OC(F)(F)F)c1cccnn1 + hydrogen chloride, Cl: -21.1; -21.2
- O=S(=O)(NC=Cc1[nH]cnc1OC(F)(F)F)c1cccnn1 + hydrogen, [H][H] ⇌ O=S(=O)(NCCc1[nH]cnc1OC(F)(F)F)c1cccnn1: -22.2; -13.7
- O=S(=O)(NC=Cc1[nH]cnc1OC(F)(F)F)c1cccnn1 + hydrogen bromide, Br ⇌ O=S(=O)(NCC(Br)c1[nH]cnc1OC(F)(F)F)c1cccnn1: -10.3; 0.9